**Heats of reaction (calculated, gas phase, 298.15 K, from a machine-learned potential, ±3 kJ/mol)**

reaction: type | ΔH (kJ/mol)
CC(=O)c1nsnc1Br + [H][H] (hydrogen) = CC(O)c1nsnc1Br: hydrogenation of the C=O bond | -71.7
CC(=O)c1oc(COC(C[N+](=O)[O-])B(O)O)nc1C#N + [H][H] (hydrogen) = CC(O)c1oc(COC(C[N+](=O)[O-])B(O)O)nc1C#N: hydrogenation of the C=O bond | -53.3